**Conformers, calculated (gas phase, atoms numbered as in the SMILES, hydrogens last, ±0.1 kcal/mol)**

CN(C)/C=N/Cc1ccccc1:

conformer: shape | ΔE (kcal/mol)
1: C1-N2-C4-N5 -8°; C4-N5-C6-C7 -123°; N5-C6-C7-C8 16° | 0.00
2: C1-N2-C4-N5 -157°; C4-N5-C6-C7 115°; N5-C6-C7-C8 -7° | 0.05
3: C1-N2-C4-N5 -9°; C4-N5-C6-C7 -125°; N5-C6-C7-C8 -38° | 0.08
4: C1-N2-C4-N5 8°; C4-N5-C6-C7 -117°; N5-C6-C7-C8 -32° | 0.18
5: C1-N2-C4-N5 -9°; C4-N5-C6-C7 -123°; N5-C6-C7-C8 128° | 0.19

CN(C)/C=N\Cc1ccccc1:

1: C1-N2-C4-N5 5°; C4-N5-C6-C7 -91°; N5-C6-C7-C8 173° | 0.00
2: C1-N2-C4-N5 -162°; C4-N5-C6-C7 -96°; N5-C6-C7-C8 2° | 0.00

C1CC[C@H]2CCCO[C@H]2OC1:

1: C3 on C4 axial; O10 on C9 equatorial | 0.00
2: differs in other angles | 2.89
3: differs in other angles | 4.00
4: differs in other angles | 4.47
5: differs in other angles | 6.27

C1CC[C@H]2CCCO[C@@H]2OC1:

1: C3 on C4 equatorial; O10 on C9 equatorial | 0.00
2: C3 on C4 equatorial; O10 on C9 equatorial | 0.88
3: C3 on C4 equatorial; O10 on C9 equatorial | 0.96
4: differs in other angles | 3.27

C[S@](=O)/C=C/C(=O)Cc1ccc(Cl)cc1:

1: C1-S2-C4-C5 118°; C4-C5-C6-O7 -4°; C5-C6-C8-C9 -67°; C6-C8-C9-C10 -72° | 0.00
2: C1-S2-C4-C5 117°; C4-C5-C6-O7 -5°; C5-C6-C8-C9 -65°; C6-C8-C9-C10 -70° | 0.01
3: C1-S2-C4-C5 120°; C4-C5-C6-O7 -1°; C5-C6-C8-C9 68°; C6-C8-C9-C10 71° | 0.10
4: C1-S2-C4-C5 119°; C4-C5-C6-O7 -5°; C5-C6-C8-C9 -171°; C6-C8-C9-C10 -70° | 0.94
5: C1-S2-C4-C5 120°; C4-C5-C6-O7 0°; C5-C6-C8-C9 -173°; C6-C8-C9-C10 -62° | 0.96

CC[C@H]1C[C@@H]1COC:

1: C1-C2-C3-C4 -154°; C4-C5-C6-O7 -153°; C5-C6-O7-C8 -179° | 0.00
2: C1-C2-C3-C4 83°; C4-C5-C6-O7 -153°; C5-C6-O7-C8 -179° | 0.24
3: C1-C2-C3-C4 83°; C4-C5-C6-O7 84°; C5-C6-O7-C8 178° | 0.45
4: C1-C2-C3-C4 -154°; C4-C5-C6-O7 -36°; C5-C6-O7-C8 -179° | 0.74
5: C1-C2-C3-C4 83°; C4-C5-C6-O7 -36°; C5-C6-O7-C8 -179° | 0.78